Conformers, calculated (isolated molecules, atoms numbered as in the SMILES, hydrogens last, ±0.4 kJ/mol)

Nc1ccc(/C=C(\OC(F)(F)F)C2CC2)cc1:

conformer	shape	energy above the lowest (kJ/mol)
1	H18-N1-C2-C3 -27°; C4-C5-C6-C7 168°; C6-C7-O8-C9 -126°; C7-O8-C9-F10 164°; C6-C7-C13-C14 91°	0.00
2	H18-N1-C2-C3 -26°; C4-C5-C6-C7 -173°; C6-C7-O8-C9 133°; C7-O8-C9-F10 -43°; C6-C7-C13-C14 33°	1.58

C#Cc1cccc(C)c1C(=O)N(CO)[C@@H]1CCc2ccccc2C1:

conformer	shape	energy above the lowest (kJ/mol)
1	C7-C9-C10-O11 79°; C9-C10-N12-C13 178°; C10-N12-C13-O14 69°; N12-C13-O14-H34 -68°; C10-N12-C15-C16 -120°; hydrogen bond O14-H···O11 2.24 Å	0.00
2	C7-C9-C10-O11 -86°; C9-C10-N12-C13 -179°; C10-N12-C13-O14 -68°; N12-C13-O14-H34 67°; C10-N12-C15-C16 -125°; hydrogen bond O14-H···O11 2.23 Å	0.64
3	C7-C9-C10-O11 75°; C9-C10-N12-C13 0°; C10-N12-C13-O14 -108°; N12-C13-O14-H34 62°; C10-N12-C15-C16 56°	6.81
4	C7-C9-C10-O11 -77°; C9-C10-N12-C13 4°; C10-N12-C13-O14 -83°; N12-C13-O14-H34 80°; C10-N12-C15-C16 -111°	9.68

C/C=C(/C)CC:

conformer	shape	energy above the lowest (kJ/mol)
1	C2-C3-C5-C6 96°	0.00
2	C2-C3-C5-C6 0°	17.36

C/C=C(\C)CC:

conformer	shape	energy above the lowest (kJ/mol)
1	C2-C3-C5-C6 117°	0.00
2	C2-C3-C5-C6 2°	0.22